## Electron affinities of radicals (calculated, gas phase, 298.15 K, ±0.03 eV)

| radical | anion | electron affinity (eV) |
| --- | --- | --- |
| CC#CC1CCC([CH]C(C)=O)CC1 | CC#CC1CCC([CH-]C(C)=O)CC1 | 1.821 |
| [CH2]C(=O)CC1CCC(C#CC)CC1 | [CH2-]C(=O)CC1CCC(C#CC)CC1 | 1.917 |
| [C]#CC=CCOC | [C-]#CC=CCOC | 3.226 |
| [CH2]C(=O)c1nnc(NO)cc1N(C)C=NOC(N)=O | [CH2-]C(=O)c1nnc(NO)cc1N(C)C=NOC(N)=O | 2.638 |
| CC(=O)c1nnc([N]O)cc1N(C)C=NOC(N)=O | CC(=O)c1nnc([N-]O)cc1N(C)C=NOC(N)=O | 3.114 |
| CC(=O)c1nnc(N[O])cc1N(C)C=NOC(N)=O | CC(=O)c1nnc(N[O-])cc1N(C)C=NOC(N)=O | 2.537 |
| CC(=O)c1nnc(NO)cc1N(C)C=NOC([NH])=O | CC(=O)c1nnc(NO)cc1N(C)C=NOC([NH-])=O | 3.796 |